## Calculated deprotonation enthalpies (isolated molecules, 298.15 K, from a machine-learned potential, ±0.5 kcal/mol)

### C#CCCCC(N)=O

ion formed	atom	deprotonation enthalpy (kcal/mol)
C#CCCCC([NH-])=O	N	357.6
[C-]#CCCCC(N)=O	C	367.1
C#CCC[CH-]C(N)=O	C	370.4

### FC(F)(F)C1=NNCC1

ion formed	atom	deprotonation enthalpy (kcal/mol)
FC(F)(F)C1=N[N-]CC1	N	355.6

### C#CCC(=O)OCCC

ion formed	atom	deprotonation enthalpy (kcal/mol)
C#C[CH-]C(=O)OCCC	C	352.3
[C-]#CCC(=O)OCCC	C	373.1

### O=C(O)c1ccc(Cl)[nH]1

ion formed	atom	deprotonation enthalpy (kcal/mol)
O=C([O-])c1ccc(Cl)[nH]1	O	335.5
O=C(O)c1ccc(Cl)[n-]1	N	336.8

### CC(=O)COC(=O)c1cccc(O)c1

ion formed	atom	deprotonation enthalpy (kcal/mol)
CC(=O)COC(=O)c1cccc([O-])c1	O	338.5
CC(=O)[CH-]OC(=O)c1cccc(O)c1	C	355.4
[CH2-]C(=O)COC(=O)c1cccc(O)c1	C	358.0

### C#Cc1cc(CN)on1

ion formed	atom	deprotonation enthalpy (kcal/mol)
[C-]#Cc1cc(CN)on1	C	364.4
C#Cc1cc(C[NH-])on1	N	381.7

### CCOC(=O)OCS(C)=O

ion formed	atom	deprotonation enthalpy (kcal/mol)
[CH2-]S(=O)COC(=O)OCC	C	367.5
CCOC(=O)O[CH-]S(C)=O	C	367.7

### C=CC1CCNC(=O)C1

ion formed	atom	deprotonation enthalpy (kcal/mol)
C=CC1CC[N-]C(=O)C1	N	363.7
C=CC1[CH-]C(=O)NCC1	C	371.8